**Binding of pairs of molecules, computed (isolated molecules, best geometry found, against the relaxed molecules far apart, ±0.4 kJ/mol)**

| pair | binding energy (kJ/mol) | closest contact |
| --- | --- | --- |
| acetic acid (CC(=O)O) with hydrogen ([H][H]) | 4 | H···H 2.18 Å |
| pyrrole (c1cc[nH]c1) with fluoroform (FC(F)F) | 22 | N···H 2.63 Å |
| CB(C)C[SiH3] with acetamide (CC(N)=O) | 22 | H···H 2.46 Å |
| CSCP with hydrogen chloride (Cl) | 22 | S···H 2.24 Å |
| N#C/C=C/[SiH3] with water (O) | 23 | N···H 2.28 Å |
| CC(=N)OCBr with dimethylamine (CNC) | 24 | H···N 2.14 Å |
| Cl[C@@H]1C[C@@H]1Cl with acetone (CC(C)=O) | 24 | H···O 2.64 Å |
| COCC1=CC1 with acetamide (CC(N)=O) | 31 | O···H 1.94 Å |
| N#C/C=C/CO with acetaldehyde (CC=O) | 33 | H···O 1.92 Å |
| C=C[C@@H](O)C#N with ethylene oxide (C1CO1) | 40 | H···O 1.82 Å |
| ethanol (CCO) with hydrogen fluoride (F) | 43 | O···H 1.66 Å |
| C[C@@](N)(Br)C#N with N-methylacetamide (CNC(C)=O) | 48 | H···O 1.89 Å |

10
CC(=O)O and [H][H], binding energy 4 kJ/mol
C -1.5917 -0.6161 0.4895
C -0.2291 -0.2570 -0.0146
O 0.4579 -0.9323 -0.7352
O 0.1664 0.9506 0.4405
H -1.8801 -1.5833 0.0963
H -1.5824 -0.6388 1.5771
H -2.3057 0.1451 0.1829
H 1.0452 1.1057 0.0713
H 2.7935 0.5885 -1.1276
H 3.1260 1.2377 -0.9803

15
c1cc[nH]c1 and FC(F)F, binding energy 22 kJ/mol
C 0.8387 1.5303 0.3070
C -0.5768 1.6208 0.4188
C -1.1159 0.9072 -0.6236
N -0.0805 0.3904 -1.3545
C 1.1136 0.7641 -0.7994
H 1.5689 1.9776 0.9580
H -1.1341 2.1511 1.1704
H -2.1379 0.7214 -0.8991
H -0.1814 -0.1868 -2.1676
H 2.0479 0.4512 -1.2283
F -1.2526 -2.3418 0.3541
C -0.0626 -1.9971 0.8500
F 0.0682 -2.5700 2.0455
F 0.8762 -2.5006 0.0457
H 0.0282 -0.9179 0.9230

25
CB(C)C[SiH3] and CC(N)=O, binding energy 22 kJ/mol
C 1.3806 0.7493 1.0851
B -0.1813 0.7680 1.2962
C -1.0208 2.0379 0.9060
C -0.8410 -0.3758 2.1370
Si -1.2736 -1.9359 1.2002
H 1.8264 1.2815 1.9342
H 1.7064 1.2769 0.1873
H 1.8104 -0.2539 1.0919
H -2.0516 1.7917 0.6502
H -1.0655 2.6879 1.7886
H -0.5853 2.6244 0.0970
H -1.7655 -0.0569 2.6269
H -0.1505 -0.7217 2.9143
H -1.7214 -2.9513 2.1837
H -2.3741 -1.7447 0.2402
H -0.0958 -2.5055 0.5126
C 1.3104 -1.1892 -2.0583
C 0.2363 -0.1372 -1.9817
N 0.2570 0.8103 -2.9494
O -0.5996 -0.1200 -1.0928
H 2.0044 -1.0275 -1.2354
H 0.8510 -2.1638 -1.9185
H 1.8583 -1.1700 -2.9975
H 0.9232 0.7918 -3.6956
H -0.4385 1.5336 -2.9222